**Electron affinities of radicals, computed (isolated molecules, 298.15 K, ±2 kJ/mol)**

radical,anion,electron affinity (kJ/mol)
CN(C)[C](C=O)CO,CN(C)[C-](C=O)CO,150
CN(C)C(C=O)C[O],CN(C)C(C=O)C[O-],218
[O]CCN1CCCC1C(F)(F)F,[O-]CCN1CCCC1C(F)(F)F,220
[C]#Cc1ccc2ccc(C3CC3)cc2n1,[C-]#Cc1ccc2ccc(C3CC3)cc2n1,333